Calculated vibrations (isolated molecules, harmonic)

NCC(=O)/C=C/C=O, C5H7NO2

Harmonic vibrations (cm^-1): 65, 79, 113, 134, 178, 239, 259, 322, 421, 532, 577, 672, 807, 808, 932, 935, 1014, 1020, 1109, 1154, 1176, 1228, 1251, 1308, 1390, 1399, 1412, 1469, 1668, 1680, 1745, 1752, 2947, 3040, 3082, 3163, 3195, 3510, 3586
Zero-point energy: 307 kJ/mol
Entropy at 298.15 K (vibrations below 60 cm^-1 counted as 60): 393.0 J/(mol K)
Rotational constants (GHz): 5.517, 0.853, 0.745

O=C(N[C@H]1CCc2nccnc21)c1ccncc1, C13H12N4O

Harmonic vibrations (cm^-1): 27, 42, 49, 71, 121, 146, 168, 198, 216, 274, 302, 383, 404, 423, 468, 483, 503, 524, 538, 585, 616, 639, 675, 692, 720, 767, 770, 775, 858, 859, 866, 894, 896, 915, 973, 986, 987, 996, 1008, 1009, 1061, 1078, 1087, 1105, 1116, 1150, 1169, 1174, 1202, 1222, 1241, 1256, 1268, 1276, 1304, 1313, 1337, 1354, 1356, 1380, 1434, 1439, 1484, 1498, 1507, 1520, 1545, 1602, 1607, 1625, 1647, 1735, 3005, 3047, 3063, 3120, 3151, 3175, 3180, 3186, 3197, 3202, 3217, 3598
Zero-point energy: 622 kJ/mol
Entropy at 298.15 K (vibrations below 60 cm^-1 counted as 60): 502.4 J/(mol K)
Rotational constants (GHz): 1.069, 0.204, 0.178

O/N=C/[C@H](CF)[C@H](Nc1ncon1)c1ncns1, C8H9FN6O2S

Harmonic vibrations (cm^-1): 24, 41, 44, 57, 80, 90, 103, 139, 150, 174, 198, 221, 259, 302, 318, 381, 398, 400, 458, 481, 532, 556, 591, 602, 637, 690, 718, 763, 783, 792, 845, 890, 903, 920, 925, 928, 947, 971, 975, 1013, 1056, 1068, 1083, 1130, 1152, 1168, 1183, 1212, 1270, 1276, 1291, 1305, 1312, 1327, 1366, 1380, 1406, 1418, 1425, 1443, 1505, 1514, 1524, 1596, 1641, 1692, 3073, 3074, 3097, 3139, 3159, 3230, 3274, 3570, 3838
Zero-point energy: 505 kJ/mol
Entropy at 298.15 K (vibrations below 60 cm^-1 counted as 60): 550.3 J/(mol K)
Rotational constants (GHz): 0.412, 0.333, 0.251

O/N=C/[C@H](CF)[C@@H](Nc1ncon1)c1ncns1, C8H9FN6O2S

Harmonic vibrations (cm^-1): 29, 42, 51, 59, 71, 73, 91, 136, 151, 172, 202, 230, 264, 305, 329, 374, 389, 398, 449, 501, 518, 569, 602, 632, 647, 661, 713, 762, 782, 792, 852, 890, 904, 919, 926, 928, 937, 973, 987, 1037, 1044, 1072, 1115, 1132, 1160, 1169, 1197, 1213, 1270, 1283, 1289, 1291, 1307, 1319, 1346, 1378, 1391, 1432, 1442, 1451, 1505, 1523, 1545, 1584, 1640, 1704, 3015, 3063, 3072, 3111, 3152, 3230, 3274, 3572, 3838
Zero-point energy: 505 kJ/mol
Entropy at 298.15 K (vibrations below 60 cm^-1 counted as 60): 553.6 J/(mol K)
Rotational constants (GHz): 0.474, 0.275, 0.254

O/N=C\[C@H](CF)[C@H](Nc1ncon1)c1ncns1, C8H9FN6O2S

Harmonic vibrations (cm^-1): 22, 38, 45, 69, 73, 97, 105, 126, 174, 192, 199, 228, 285, 307, 323, 365, 407, 436, 492, 538, 567, 591, 608, 617, 661, 693, 701, 748, 765, 794, 797, 883, 890, 902, 918, 925, 928, 940, 971, 1030, 1054, 1094, 1121, 1142, 1159, 1168, 1193, 1226, 1246, 1265, 1304, 1309, 1330, 1341, 1345, 1352, 1384, 1398, 1427, 1429, 1518, 1520, 1539, 1595, 1640, 1711, 3022, 3065, 3082, 3159, 3172, 3231, 3275, 3548, 3837
Zero-point energy: 506 kJ/mol
Entropy at 298.15 K (vibrations below 60 cm^-1 counted as 60): 545.2 J/(mol K)
Rotational constants (GHz): 0.414, 0.352, 0.222

O/N=C\[C@H](CF)[C@@H](Nc1ncon1)c1ncns1, C8H9FN6O2S

Harmonic vibrations (cm^-1): 20, 40, 46, 67, 69, 98, 107, 116, 162, 186, 201, 239, 263, 291, 323, 370, 414, 443, 481, 540, 557, 583, 605, 632, 644, 681, 703, 759, 767, 791, 820, 880, 892, 912, 919, 926, 928, 939, 972, 1013, 1037, 1065, 1125, 1158, 1169, 1173, 1197, 1216, 1260, 1270, 1296, 1305, 1314, 1329, 1348, 1356, 1383, 1406, 1428, 1434, 1519, 1525, 1539, 1598, 1642, 1710, 3032, 3074, 3079, 3143, 3174, 3231, 3274, 3556, 3841
Zero-point energy: 506 kJ/mol
Entropy at 298.15 K (vibrations below 60 cm^-1 counted as 60): 547.6 J/(mol K)
Rotational constants (GHz): 0.452, 0.314, 0.240